Reaction enthalpies from bond strengths (calculated, gas phase, 298.15 K, bond dissociation enthalpies in kJ/mol, ±2 kJ/mol)

CC(=O)C(CF)CCN(C)C + hydrogen ([H][H]) → CC(=O)C(C)CCN(C)C + hydrogen fluoride (F)
Broken: C-F in CC(=O)C(CF)CCN(C)C 473, H-H in hydrogen ([H][H]) 435
Formed: C-H in CC(=O)C(C)CCN(C)C 425, F-H in hydrogen fluoride (F) 570
ΔH = 908 - 995 = -87 kJ/mol

C=CCC=NCC(C)C + water (O) → 2-propanol (CC(C)O) + C=CCC=NC
Broken: C-C in C=CCC=NCC(C)C 323, O-H in water (O) 496
Formed: C-O in 2-propanol (CC(C)O) 399, C-H in C=CCC=NC 373
ΔH = 819 - 772 = 47 kJ/mol

NCCC=CCc1ccccc1 + ammonia (N) → NCC=CCc1ccccc1 + methylamine (CN)
Broken: C-C in NCCC=CCc1ccccc1 287, N-H in ammonia (N) 449
Formed: C-N in NCC=CCc1ccccc1 297, C-H in methylamine (CN) 388
ΔH = 736 - 685 = 51 kJ/mol